Computed positions (Å), relaxed molecules. Atoms in no particular order

17
C4H6F3NO3
H -0.77 -0.16 1.97
O 0.03 -0.16 -1.20
H 3.23 -0.09 0.14
H -1.83 -0.33 0.58
H -1.89 2.02 1.39
O 1.69 0.04 1.82
F -1.37 -1.89 -1.42
O 2.39 -0.22 -0.31
C -0.24 -1.34 -1.84
H -0.14 2.14 1.25
C -0.94 0.16 0.95
C 1.46 -0.15 0.66
F -0.37 -1.03 -3.12
H -1.14 1.98 -0.20
C -1.03 1.67 0.84
N 0.18 -0.41 0.19
F 0.73 -2.23 -1.70

Bonds of each atom but hydrogen, with their lengths:
O2: C9 1.37, N16 1.42
O6: C12 1.20
F7: C9 1.33
O8: H3 0.96, C12 1.35
C9: O2 1.37, F7 1.33, F13 1.32, F17 1.32
C11: H1 1.08, H4 1.08, C15 1.52, N16 1.47
C12: O6 1.20, O8 1.35, N16 1.39
F13: C9 1.32
C15: H5 1.08, H10 1.09, C11 1.52, H14 1.09
N16: O2 1.42, C11 1.47, C12 1.39
F17: C9 1.32

Double bond: O6=C12

SMILES: CCN(OC(F)(F)F)C(=O)O

Atoms in the order of the SMILES: C15, C11, N16, O2, C9, F7, F17, F13, C12, O6, O8


25
C10H12N2S
H 0.13 -2.48 1.75
H -2.79 0.07 -5.15
C -0.58 1.07 -2.82
C 0.58 -0.43 1.12
C -0.62 -1.76 -0.24
N 0.25 0.26 -0.01
C -0.96 -0.05 -2.13
C -1.26 1.22 -4.06
C 1.84 -0.76 3.11
S -2.17 -0.92 -3.01
H 1.44 1.83 3.38
C -2.15 0.21 -4.29
C -0.49 -0.54 -0.86
C 0.05 -1.69 1.02
H 1.01 -1.18 3.71
H 0.18 1.76 -2.47
H 2.52 -0.25 3.78
H -1.10 2.04 -4.74
C 0.72 1.33 2.74
H 2.36 -1.58 2.62
H -0.15 1.02 3.34
H -1.14 -2.61 -0.64
N 1.37 0.18 2.11
H 0.38 2.03 1.99
H 0.57 1.19 -0.22

Bonds of each atom but hydrogen, with their lengths:
C3: C7 1.37, C8 1.42, H16 1.08
C4: N6 1.36, C14 1.37, N23 1.41
C5: C13 1.37, C14 1.43, H22 1.07
N6: C4 1.36, C13 1.38, H25 1.01
C7: C3 1.37, S10 1.73, C13 1.44
C8: C3 1.42, C12 1.37, H18 1.08
C9: H15 1.11, H17 1.08, H20 1.09, N23 1.45
S10: C7 1.73, C12 1.71
C12: H2 1.08, C8 1.37, S10 1.71
C13: C5 1.37, N6 1.38, C7 1.44
C14: H1 1.08, C4 1.37, C5 1.43
C19: H11 1.09, H21 1.10, N23 1.46, H24 1.08
N23: C4 1.41, C9 1.45, C19 1.46

Aromatic bonds: C3:C7, C3:C8, C4:N6, C4:C14, C5:C13, C5:C14, N6:C13, C7:S10, C8:C12, S10:C12

SMILES: CN(C)c1ccc(-c2cccs2)[nH]1

Atoms in the order of the SMILES: C19, N23, C9, C4, C14, C5, C13, C7, C3, C8, C12, S10, N6


22
C5H9F3N2O3
C 1.10 1.36 3.09
H -2.13 0.10 -0.93
C 1.10 -0.34 1.45
O -0.79 -0.08 -2.50
H 2.69 -1.57 1.35
F -0.92 0.74 -4.49
H 1.78 2.11 3.49
H -1.94 -1.55 -1.61
H 0.66 -0.94 2.26
N 2.00 -1.19 0.72
O -0.64 1.14 0.65
H 0.89 0.61 3.86
C -1.63 0.27 -3.48
N -0.44 -0.89 -0.36
F -2.36 -0.76 -3.93
O 1.76 0.77 1.98
F -2.50 1.22 -3.10
H 2.51 -0.62 0.04
C -1.44 -0.63 -1.32
H 0.20 -1.66 -0.48
H 0.17 1.84 2.79
C -0.07 0.08 0.53

Bonds of each atom but hydrogen, with their lengths:
C1: H7 1.09, H12 1.10, O16 1.42, H21 1.09
C3: H9 1.10, N10 1.44, O16 1.40, C22 1.55
O4: C13 1.34, C19 1.46
F6: C13 1.32
N10: C3 1.44, H5 1.01, H18 1.02
O11: C22 1.21
C13: O4 1.34, F6 1.32, F15 1.34, F17 1.34
N14: C19 1.41, H20 1.01, C22 1.37
F15: C13 1.34
O16: C1 1.42, C3 1.40
F17: C13 1.34
C19: H2 1.08, O4 1.46, H8 1.09, N14 1.41
C22: C3 1.55, O11 1.21, N14 1.37

Double bond: O11=C22

SMILES: CO[C@H](N)C(=O)NCOC(F)(F)F

Atoms in the order of the SMILES: C1, O16, C3, N10, C22, O11, N14, C19, O4, C13, F17, F15, F6


18
C8H8FN
C 2.05 -1.53 -0.83
H -1.16 -0.61 -1.44
C -0.21 -0.69 -0.94
C 2.24 -0.88 0.39
C 0.83 -1.43 -1.49
C -0.02 -0.03 0.28
N -2.47 0.66 0.34
H 0.68 -1.94 -2.43
C -1.10 0.79 0.89
H 2.86 -2.11 -1.26
H -1.00 0.93 1.96
C -1.76 1.89 0.16
C 1.20 -0.14 0.94
H 3.18 -0.96 0.91
F -1.40 2.16 -1.11
H -2.08 2.79 0.67
H 1.34 0.36 1.89
H -3.18 0.73 1.06

Bonds of each atom but hydrogen, with their lengths:
C1: C4 1.40, C5 1.39, H10 1.09
C3: H2 1.08, C5 1.39, C6 1.40
C4: C1 1.40, C13 1.39, H14 1.08
C5: C1 1.39, C3 1.39, H8 1.08
C6: C3 1.40, C9 1.49, C13 1.39
N7: C9 1.48, C12 1.43, H18 1.01
C9: C6 1.49, N7 1.48, H11 1.08, C12 1.48
C12: N7 1.43, C9 1.48, F15 1.35, H16 1.08
C13: C4 1.39, C6 1.39, H17 1.08
F15: C12 1.35

Aromatic bonds: C1:C4, C1:C5, C3:C5, C3:C6, C4:C13, C6:C13

SMILES: F[C@H]1N[C@H]1c1ccccc1

Atoms in the order of the SMILES: F15, C12, N7, C9, C6, C3, C5, C1, C4, C13


26
C10H8F3NO4
C -1.42 -0.32 -1.37
C -2.22 -0.27 -0.10
F 2.09 1.11 0.55
O -0.57 -1.40 -1.36
H -3.02 0.45 -0.25
H -0.37 2.79 2.89
C 0.42 -1.46 -2.33
C -1.36 0.12 1.07
O 1.29 0.63 -1.39
C 1.26 -0.22 -2.53
H 0.76 -1.12 3.40
F 2.21 -0.94 -0.12
C 2.26 0.34 -0.50
C -0.61 -0.82 1.77
H -1.82 2.22 0.96
O -1.49 0.44 -2.30
N 0.26 0.87 3.24
H -2.65 -1.26 0.06
C 0.17 -0.40 2.84
O 0.61 -2.48 -2.92
C -1.27 1.45 1.48
H 2.26 -0.54 -2.81
H 0.83 0.36 -3.34
C -0.45 1.77 2.56
H -0.64 -1.87 1.49
F 3.48 0.55 -1.00

Bonds of each atom but hydrogen, with their lengths:
C1: C2 1.50, O4 1.37, O16 1.20
C2: C1 1.50, H5 1.09, C8 1.50, H18 1.09
F3: C13 1.31
O4: C1 1.37, C7 1.39
C7: O4 1.39, C10 1.51, O20 1.19
C8: C2 1.50, C14 1.39, C21 1.39
O9: C10 1.42, C13 1.35
C10: C7 1.51, O9 1.42, H22 1.09, H23 1.09
F12: C13 1.34
C13: F3 1.31, O9 1.35, F12 1.34, F26 1.34
C14: C8 1.39, C19 1.39, H25 1.09
O16: C1 1.20
N17: C19 1.33, C24 1.33
C19: H11 1.09, C14 1.39, N17 1.33
O20: C7 1.19
C21: C8 1.39, H15 1.08, C24 1.39
C24: H6 1.08, N17 1.33, C21 1.39
F26: C13 1.34

Double bonds: C1=O16, C7=O20
Aromatic bonds: C8:C14, C8:C21, C14:C19, N17:C19, N17:C24, C21:C24

SMILES: O=C(COC(F)(F)F)OC(=O)Cc1ccncc1

Atoms in the order of the SMILES: O20, C7, C10, O9, C13, F3, F12, F26, O4, C1, O16, C2, C8, C14, C19, N17, C24, C21


19
C6H9NO3
O -2.54 0.93 0.68
C -1.31 0.92 -1.42
O 2.61 -0.45 0.28
H 1.95 -0.66 2.30
O -3.58 0.24 -1.15
H -1.61 1.12 0.94
N 0.12 0.83 0.68
C 2.29 -1.24 1.45
H 1.07 1.13 0.88
H -1.41 0.39 -2.37
H 1.54 -2.15 -0.40
H 0.88 0.79 -1.35
C 0.00 0.56 -0.77
H 2.98 -2.04 1.65
C -2.58 0.64 -0.63
H -0.72 -1.14 0.45
H -1.31 1.99 -1.65
C 0.15 -0.56 0.19
C 1.45 -1.29 0.25

Bonds of each atom but hydrogen, with their lengths:
O1: H6 0.98, C15 1.34
C2: H10 1.09, C13 1.51, C15 1.52, H17 1.09
O3: C8 1.45, C19 1.43
O5: C15 1.20
N7: H9 1.02, C13 1.48, C18 1.47
C8: O3 1.45, H4 1.08, H14 1.08, C19 1.47
C13: C2 1.51, N7 1.48, H12 1.08, C18 1.48
C15: O1 1.34, C2 1.52, O5 1.20
C18: N7 1.47, C13 1.48, H16 1.08, C19 1.49
C19: O3 1.43, C8 1.47, H11 1.08, C18 1.49

Double bond: O5=C15

SMILES: O=C(O)C[C@H]1N[C@@H]1[C@@H]1CO1

Atoms in the order of the SMILES: O5, C15, O1, C2, C13, N7, C18, C19, C8, O3